Computed vibrations of N#CC/C(=C\c1ccc([N+](=O)[O-])cc1)C1CC1, C13H12N2O2 (isolated molecules, harmonic)

Harmonic vibrations (cm^-1): 33, 43, 50, 58, 66, 89, 129, 147, 194, 227, 260, 310, 334, 372, 392, 420, 428, 476, 507, 515, 533, 631, 651, 680, 708, 755, 773, 810, 825, 841, 856, 868, 872, 906, 925, 934, 958, 977, 991, 1006, 1033, 1058, 1088, 1090, 1124, 1131, 1134, 1170, 1202, 1203, 1228, 1230, 1276, 1310, 1330, 1342, 1364, 1385, 1423, 1438, 1473, 1474, 1515, 1534, 1582, 1646, 1648, 1708, 2295, 3058, 3115, 3140, 3152, 3156, 3162, 3190, 3196, 3235, 3235, 3239, 3252
Zero-point energy: 6.144 eV
Entropy at 298.15 K (vibrations below 60 cm^-1 counted as 60): 528.3 J/(mol K)
Rotational constants (GHz): 1.101, 0.214, 0.187